# Electron affinities of radicals, calculated (isolated molecules, 298.15 K, machine-learned potential, ±0.02 eV)

radical                      anion                         electron affinity (eV)
CSc1ccc(-c2ccc([NH])cc2)cc1  CSc1ccc(-c2ccc([NH-])cc2)cc1  1.999
C=CCC(C)OC(=O)[CH][SiH3]     C=CCC(C)OC(=O)[CH-][SiH3]     2.367
NCOC(=O)[C](N)S              NCOC(=O)[C-](N)S              1.359
NCOC(=O)C(N)[S]              NCOC(=O)C(N)[S-]              2.612